# Acidities, computed (gas phase, 298.15 K, machine-learned potential, ±1.8 kJ/mol)

## C#CCC=C=CC

| ion formed | atom | deprotonation enthalpy (kJ/mol) |
| --- | --- | --- |
| [C-]#CCC=C=CC | C | 1583.9 |

## C#CCC=C=CC#N

| ion formed | atom | deprotonation enthalpy (kJ/mol) |
| --- | --- | --- |
| [C-]#CCC=C=CC#N | C | 1544.8 |

## C#CCC=C=C[SiH3]

| ion formed | atom | deprotonation enthalpy (kJ/mol) |
| --- | --- | --- |
| [C-]#CCC=C=C[SiH3] | C | 1574.0 |

## C=C=CB(O)O

| ion formed | atom | deprotonation enthalpy (kJ/mol) |
| --- | --- | --- |
| C=C=CB([O-])O | O | 1489.3 |